A relaxed molecule, calculated positions (bohr). Atoms in the order of the SMILES, hydrogens last

17
C6H7F3O
O -5.661 -2.782 1.074
C -5.638 -0.133 0.744
C -3.073 0.942 0.225
C -0.919 -0.379 0.290
C 1.520 0.755 -0.240
C 3.698 -0.518 -0.134
C 6.186 0.659 -0.698
F 7.751 0.511 1.291
F 7.349 -0.523 -2.617
F 6.003 3.098 -1.324
H -5.252 -3.550 -0.517
H -6.376 0.661 2.496
H -6.935 0.442 -0.761
H -3.016 2.943 -0.223
H -0.966 -2.367 0.776
H 1.549 2.739 -0.748
H 3.781 -2.497 0.366

Bonds of each atom but hydrogen, with their lengths:
O1: C2 2.670, H11 1.813
C2: O1 2.670, C3 2.829, H12 2.060, H13 2.068
C3: C2 2.829, C4 2.528, H14 2.051
C4: C3 2.528, C5 2.741, H15 2.047
C5: C4 2.741, C6 2.525, H16 2.048
C6: C5 2.525, C7 2.810, H17 2.043
C7: C6 2.810, F8 2.535, F9 2.536, F10 2.525
F8: C7 2.535
F9: C7 2.536
F10: C7 2.525

Double bonds: C3=C4, C5=C6

SMILES: OC/C=C/C=C/C(F)(F)F